Geometry, computed (gas phase, Å, at the energy minimum)

CCCC(=O)N(C)CCc1ccccc1, C13H19NO:

Rotational constants (GHz): 0.926, 0.424, 0.359

34
CCCC(=O)N(C)CCc1ccccc1 C13H19NO
H 3.58 -0.33 -1.30
C -3.32 0.79 0.88
C 2.86 -0.93 -0.76
C -3.40 -0.66 0.44
H -1.33 0.59 1.69
C 0.94 1.59 1.00
H -3.82 1.42 0.14
C -1.88 1.27 1.04
H 0.42 2.15 1.77
C 1.03 0.17 -2.11
H 0.40 2.22 -2.21
H -2.95 -0.80 -0.54
O -1.75 1.32 -1.36
H 1.14 0.58 1.36
C 1.51 -0.83 -1.09
H 1.71 0.21 -2.96
H -4.44 -1.00 0.39
C 0.91 1.57 -1.50
H 0.29 -3.07 1.15
H -2.89 -1.31 1.16
H -1.86 2.25 1.52
H -0.46 -1.55 -0.65
C 0.59 -1.62 -0.40
H 1.89 2.08 0.82
C 1.01 -2.47 0.62
N 0.19 1.60 -0.24
C 3.29 -1.79 0.24
C 2.36 -2.56 0.94
H 2.69 -3.22 1.73
H 0.05 -0.13 -2.48
C -1.16 1.39 -0.29
H -3.83 0.92 1.83
H 1.90 1.98 -1.31
H 4.34 -1.85 0.48

Cl[C@H](CCOc1ccccc1)c1cccs1, C13H13ClOS:

Rotational constants (GHz): 0.729, 0.241, 0.206

29
Cl[C@H](CCOc1ccccc1)c1cccs1 C13H13ClOS
H 1.15 -0.07 2.30
H 1.08 0.64 0.67
C 1.20 -2.01 0.24
C 0.13 2.32 -2.44
C -0.84 -3.71 -0.57
C -0.22 1.59 2.11
C 0.48 -4.04 -0.85
C 0.94 3.33 -2.02
H 0.12 1.93 -3.44
C 1.49 -3.19 -0.44
H -2.17 -2.27 0.34
H -1.43 1.04 -1.50
O -0.52 -0.56 1.17
H -1.99 1.50 0.90
H 0.71 -4.95 -1.38
C -0.53 2.52 -0.22
H 2.53 -3.43 -0.65
C -0.12 -1.69 0.52
H -0.78 1.32 3.00
C -0.72 1.85 -1.40
C -1.15 -2.54 0.11
H 1.66 3.89 -2.60
C -1.18 2.19 1.09
H -1.64 -4.37 -0.88
Cl -1.93 3.65 1.82
C 0.49 0.37 1.55
H 0.53 2.33 2.39
H 2.01 -1.36 0.55
S 0.68 3.72 -0.37

CN(C)[C@H](CN)CO, C5H14N2O:

Rotational constants (GHz): 2.395, 1.848, 1.309

22
CN(C)[C@H](CN)CO C5H14N2O
C -1.42 -0.58 -0.98
C 1.03 -1.77 -0.27
H -0.52 0.63 1.99
H 0.22 0.64 -1.54
H -1.11 -1.36 -1.67
C -0.70 1.53 0.18
H -1.49 2.01 -0.40
H 1.89 1.29 0.72
H -2.11 -0.54 0.81
H 0.13 -2.37 -0.18
H 1.80 -2.22 0.35
C 2.03 0.31 0.26
H 1.37 -1.79 -1.31
H -2.12 0.07 -1.52
C -0.22 0.29 -0.59
H 2.46 0.47 -0.75
N 0.77 -0.42 0.21
O -2.06 -1.21 0.11
H -1.55 1.91 2.01
N -1.25 1.11 1.47
H 2.74 -0.24 0.86
H 0.11 2.25 0.27